Enthalpies of isomers (computed, isolated molecules, 298.15 K, machine-learned potential, ±0.8 kJ/mol)

**C6H13NOSi**

isomer: enthalpy above the lowest of these (kJ/mol)
C=CC/C(=N\C[SiH3])OC: 0
C=CC/C(=N/C[SiH3])OC: 15

**C5H9ClO**

C[C@H](O)/C=C/CCl: 0
C[C@H](O)/C=C\CCl: 8